# Geometry and vibrations, calculated (isolated molecules, Å, at the energy minimum)

## CC(=O)N[C@@H]1CC[C@H](CC(=O)O)C1=O, C9H13NO4

Harmonic vibrations (cm^-1): 30, 41, 44, 57, 91, 107, 122, 157, 187, 231, 270, 316, 344, 380, 463, 490, 512, 541, 574, 588, 634, 652, 659, 661, 724, 777, 854, 874, 916, 940, 971, 1003, 1014, 1044, 1061, 1061, 1104, 1127, 1168, 1184, 1218, 1222, 1232, 1270, 1301, 1316, 1324, 1325, 1339, 1360, 1392, 1409, 1430, 1459, 1482, 1493, 1498, 1513, 1547, 1741, 1801, 1814, 2997, 3043, 3060, 3064, 3067, 3089, 3109, 3112, 3145, 3149, 3151, 3616, 3771
Zero-point energy: 6.003 eV
Entropy at 298.15 K (vibrations below 60 cm^-1 counted as 60): 504.8 J/(mol K)
Rotational constants (GHz): 1.462, 0.368, 0.349

27
CC(=O)N[C@@H]1CC[C@H](CC(=O)O)C1=O C9H13NO4
C -3.134 2.946 0.104
C -2.711 1.510 0.283
O -3.422 0.684 0.830
N -1.477 1.193 -0.186
C -1.012 -0.162 -0.165
C -0.493 -0.709 1.164
C 0.406 -1.895 0.755
C 0.920 -1.595 -0.672
C 2.421 -1.447 -0.847
C 2.998 -0.342 -0.009
O 2.365 0.444 0.648
O 4.341 -0.315 -0.079
C 0.178 -0.333 -1.083
O 0.504 0.432 -1.958
H -4.087 2.963 -0.419
H -2.406 3.539 -0.445
H -3.285 3.386 1.087
H -0.973 1.836 -0.775
H -1.806 -0.829 -0.527
H -1.308 -0.999 1.821
H 0.099 0.064 1.650
H -0.165 -2.822 0.756
H 1.229 -2.021 1.457
H 0.591 -2.377 -1.361
H 2.942 -2.373 -0.605
H 2.657 -1.212 -1.887
H 4.629 0.431 0.462

## N#Cc1cscc1-c1ccccc1, C11H7NS

Harmonic vibrations (cm^-1): 49, 83, 110, 149, 159, 281, 304, 364, 411, 436, 478, 505, 546, 582, 625, 647, 681, 708, 738, 749, 785, 823, 858, 884, 898, 936, 988, 990, 1008, 1018, 1054, 1103, 1166, 1175, 1194, 1205, 1260, 1312, 1355, 1397, 1474, 1482, 1532, 1571, 1628, 1655, 2281, 3180, 3188, 3196, 3204, 3212, 3250, 3259
Zero-point energy: 3.975 eV
Entropy at 298.15 K (vibrations below 60 cm^-1 counted as 60): 426.2 J/(mol K)
Rotational constants (GHz): 1.284, 0.510, 0.382

20
N#Cc1cscc1-c1ccccc1 C11H7NS
N -1.374 1.948 2.634
C -1.658 1.467 1.619
C -2.019 0.885 0.367
C -3.286 0.996 -0.148
S -3.432 0.167 -1.623
C -1.801 -0.339 -1.573
C -1.141 0.106 -0.459
C 0.273 -0.191 -0.171
C 1.120 0.781 0.366
C 2.457 0.490 0.608
C 2.965 -0.771 0.315
C 2.127 -1.744 -0.219
C 0.790 -1.458 -0.456
H -4.123 1.511 0.290
H -1.388 -0.918 -2.382
H 0.739 1.767 0.587
H 3.101 1.251 1.025
H 4.004 -0.995 0.507
H 2.513 -2.729 -0.441
H 0.134 -2.224 -0.847

## COC[C@@H](O)[C@@H](O)CCCl, C6H13ClO3

Harmonic vibrations (cm^-1): 50, 70, 86, 97, 123, 127, 174, 234, 256, 283, 294, 366, 394, 468, 476, 536, 550, 681, 773, 788, 883, 930, 995, 1003, 1060, 1081, 1118, 1132, 1146, 1168, 1182, 1191, 1232, 1254, 1262, 1285, 1300, 1329, 1354, 1371, 1390, 1403, 1457, 1466, 1483, 1486, 1501, 1502, 1512, 1526, 2992, 3003, 3008, 3017, 3051, 3058, 3066, 3094, 3107, 3147, 3168, 3793, 3797
Zero-point energy: 5.339 eV
Entropy at 298.15 K (vibrations below 60 cm^-1 counted as 60): 460.6 J/(mol K)
Rotational constants (GHz): 2.014, 0.427, 0.378

23
COC[C@@H](O)[C@@H](O)CCCl C6H13ClO3
C 2.225 -1.161 -2.552
O 1.705 -1.437 -1.270
C 0.753 -0.471 -0.867
C 0.396 -0.797 0.569
O 1.582 -0.900 1.343
C -0.442 0.277 1.248
O 0.291 1.485 1.351
C -1.735 0.577 0.517
C -2.594 1.532 1.317
Cl -4.129 1.866 0.464
H 2.723 -0.188 -2.570
H 1.432 -1.164 -3.305
H 2.944 -1.940 -2.785
H -0.132 -0.520 -1.509
H 1.181 0.534 -0.928
H -0.151 -1.745 0.595
H 2.221 -1.367 0.794
H -0.672 -0.097 2.253
H 1.155 1.242 1.697
H -2.283 -0.351 0.345
H -1.515 1.024 -0.453
H -2.095 2.484 1.461
H -2.860 1.114 2.284

## COC[C@@H](O)[C@H](O)CCCl, C6H13ClO3

Harmonic vibrations (cm^-1): 47, 55, 82, 104, 115, 140, 225, 233, 246, 301, 314, 382, 409, 452, 478, 514, 581, 685, 714, 813, 899, 955, 964, 996, 1019, 1092, 1102, 1134, 1142, 1171, 1184, 1190, 1223, 1234, 1245, 1269, 1310, 1323, 1362, 1374, 1396, 1412, 1435, 1466, 1478, 1484, 1490, 1501, 1511, 1525, 3000, 3006, 3018, 3040, 3054, 3066, 3071, 3093, 3104, 3145, 3167, 3776, 3797
Zero-point energy: 5.338 eV
Entropy at 298.15 K (vibrations below 60 cm^-1 counted as 60): 457.4 J/(mol K)
Rotational constants (GHz): 2.556, 0.426, 0.402

23
COC[C@@H](O)[C@H](O)CCCl C6H13ClO3
C 0.483 -0.036 3.812
O -0.314 -0.182 2.657
C 0.468 -0.214 1.479
C -0.496 -0.194 0.314
O -1.370 0.921 0.433
C 0.220 -0.049 -1.019
O 0.871 1.210 -1.088
C -0.741 -0.224 -2.186
C -0.047 -0.134 -3.527
Cl 1.042 -1.535 -3.788
H 1.043 0.903 3.784
H 1.190 -0.865 3.907
H -0.184 -0.035 4.669
H 1.082 -1.121 1.448
H 1.126 0.660 1.435
H -1.075 -1.123 0.317
H -1.602 0.980 1.365
H 1.006 -0.803 -1.082
H 0.234 1.852 -0.755
H -1.256 -1.183 -2.103
H -1.496 0.564 -2.135
H 0.572 0.755 -3.589
H -0.758 -0.148 -4.347